Calculated conformers (gas phase, atoms numbered as in the SMILES, hydrogens last, ±0.4 kJ/mol)

CC(C)(C)/C=C(/O)Cc1ccc(C(F)(F)F)cc1

conformer,shape,energy above the lowest (kJ/mol)
1,C1-C2-C5-C6 -171°; C5-C6-O7-H29 0°; C5-C6-C8-C9 96°; C6-C8-C9-C10 28°; C11-C12-C13-F14 148°,0.0
2,C1-C2-C5-C6 -172°; C5-C6-O7-H29 -1°; C5-C6-C8-C9 98°; C6-C8-C9-C10 36°; C11-C12-C13-F14 34°,0.2
3,C1-C2-C5-C6 102°; C5-C6-O7-H29 -1°; C5-C6-C8-C9 -81°; C6-C8-C9-C10 -28°; C11-C12-C13-F14 73°,0.4
4,C1-C2-C5-C6 -62°; C5-C6-O7-H29 1°; C5-C6-C8-C9 -122°; C6-C8-C9-C10 85°; C11-C12-C13-F14 -86°,0.8
5,C1-C2-C5-C6 12°; C5-C6-O7-H29 -1°; C5-C6-C8-C9 88°; C6-C8-C9-C10 -138°; C11-C12-C13-F14 61°,1.1

CC(C)(C)/C=C(/O)Cc1ccc(F)cc1

conformer,shape,energy above the lowest (kJ/mol)
1,C1-C2-C5-C6 -178°; C5-C6-O7-H26 -1°; C5-C6-C8-C9 116°; C6-C8-C9-C10 -42°,0.0
2,C1-C2-C5-C6 20°; C5-C6-O7-H26 0°; C5-C6-C8-C9 81°; C6-C8-C9-C10 33°,1.2
3,C1-C2-C5-C6 -179°; C5-C6-O7-H26 -1°; C5-C6-C8-C9 122°; C6-C8-C9-C10 92°,1.4
4,C1-C2-C5-C6 92°; C5-C6-O7-H26 -1°; C5-C6-C8-C9 -79°; C6-C8-C9-C10 140°,1.4
5,C1-C2-C5-C6 178°; C5-C6-O7-H26 -156°; C5-C6-C8-C9 128°; C6-C8-C9-C10 115°,1.4

CC(C)(C)/C=C(\O)Cc1ccc(F)cc1

conformer,shape,energy above the lowest (kJ/mol)
1,C1-C2-C5-C6 180°; C5-C6-O7-H26 -163°; C5-C6-C8-C9 127°; C6-C8-C9-C10 114°,0.0
2,C1-C2-C5-C6 179°; C5-C6-O7-H26 -163°; C5-C6-C8-C9 125°; C6-C8-C9-C10 122°,0.1
3,C1-C2-C5-C6 180°; C5-C6-O7-H26 0°; C5-C6-C8-C9 0°; C6-C8-C9-C10 90°,2.6
4,C1-C2-C5-C6 179°; C5-C6-O7-H26 -4°; C5-C6-C8-C9 110°; C6-C8-C9-C10 87°,4.1
5,C1-C2-C5-C6 4°; C5-C6-O7-H26 -2°; C5-C6-C8-C9 114°; C6-C8-C9-C10 -67°,4.4

CC(C)(C)/C=C(/O)Cc1cccs1

conformer,shape,energy above the lowest (kJ/mol)
1,C1-C2-C5-C6 177°; C5-C6-O7-H24 -157°; C5-C6-C8-C9 129°; C6-C8-C9-C10 108°,0.0
2,C1-C2-C5-C6 70°; C5-C6-O7-H24 0°; C5-C6-C8-C9 101°; C6-C8-C9-C10 22°,1.9
3,C1-C2-C5-C6 -26°; C5-C6-O7-H24 4°; C5-C6-C8-C9 -85°; C6-C8-C9-C10 130°,2.5
4,C1-C2-C5-C6 -174°; C5-C6-O7-H24 -4°; C5-C6-C8-C9 115°; C6-C8-C9-C10 73°,3.0
5,C1-C2-C5-C6 13°; C5-C6-O7-H24 -5°; C5-C6-C8-C9 103°; C6-C8-C9-C10 75°,3.4